## Deprotonation enthalpies (computed, isolated molecules, 298.15 K, from a machine-learned potential, ±0.02 eV)

### C=CC(N)c1cc[nH]c1

ion formed: atom | deprotonation enthalpy (eV)
C=CC(N)c1cc[n-]c1: N | 15.343
C=CC([NH-])c1cc[nH]c1: N | 16.892

### C=CC(NC(=O)C(O)(F)NO)c1ncn[nH]1

C=CC(NC(=O)C(O)(F)NO)c1ncn[n-]1: N | 14.089
C=CC([N-]C(=O)C(O)(F)NO)c1ncn[nH]1: N | 14.138
C=CC(NC(=O)C([O-])(F)NO)c1ncn[nH]1: O | 14.265